**Vibrations of C/N=C(\Cc1ccccc1)C[S@](C)=O, C11H15NOS, calculated (gas phase, harmonic)**

Vibrational wavenumbers, cm⁻¹: 19, 35, 36, 71, 90, 96, 144, 190, 227, 244, 262, 288, 330, 360, 377, 411, 426, 484, 490, 598, 628, 633, 682, 704, 714, 753, 813, 845, 864, 875, 933, 946, 956, 979, 992, 1008, 1019, 1045, 1051, 1089, 1095, 1102, 1138, 1171, 1180, 1201, 1217, 1230, 1237, 1302, 1328, 1337, 1340, 1368, 1433, 1444, 1449, 1466, 1469, 1489, 1496, 1523, 1533, 1632, 1652, 1699, 3020, 3050, 3054, 3067, 3087, 3121, 3134, 3135, 3157, 3163, 3164, 3179, 3186, 3196, 3207
Zero-point energy: 629.0 kJ/mol
Entropy at 298.15 K (vibrations below 60 cm^-1 counted as 60): 510.3 J/(mol K)
Rotational constants (GHz): 0.924, 0.426, 0.323